Calculated bonds broken and formed (gas phase, 298.15 K, bond dissociation enthalpies in kJ/mol, from a machine-learned potential, ±2 kJ/mol):

CCCOC(=O)c1cccc(C)c1 + methane, C → COC(=O)c1cccc(C)c1 + propane, CCC: ΔH 23.7 kJ/mol
  broken: O-C in CCCOC(=O)c1cccc(C)c1 375.2, C-H in methane, C 438.0
  formed: O-C in COC(=O)c1cccc(C)c1 365.4, C-H in propane, CCC 424.1